Calculated bonds broken and formed (gas phase, 298.15 K, bond dissociation enthalpies in kJ/mol, ±2 kJ/mol)

C=CC1CC1c1ccco1 + ClCl (chlorine) → C=CC1CC1Cl + Clc1ccco1 (2-chlorofuran); broken C-C in C=CC1CC1c1ccco1 505, Cl-Cl in ClCl (chlorine) 242; formed C-Cl in C=CC1CC1Cl 379, C-Cl in Clc1ccco1 (2-chlorofuran) 423; ΔH 747 - 802 = -55 kJ/mol

CC(=O)OCC(=O)NCc1ccccc1 + CCl (chloromethane) → Cc1ccccc1 (toluene) + CC(=O)OCC(=O)NCCl; broken C-C in CC(=O)OCC(=O)NCc1ccccc1 403, C-Cl in CCl (chloromethane) 350; formed C-C in Cc1ccccc1 (toluene) 431, C-Cl in CC(=O)OCC(=O)NCCl 325; ΔH 753 - 756 = -3 kJ/mol

NCCC#CCC(=O)O + O (water) → O=C(O)CC#CCCO + N (ammonia); broken C-N in NCCC#CCC(=O)O 373, O-H in O (water) 496; formed C-O in O=C(O)CC#CCCO 410, N-H in N (ammonia) 449; ΔH 869 - 859 = 10 kJ/mol

O=C(O)CC1C=CCC1 + CCl (chloromethane) → CC1=CCCC1CC(=O)O + Cl (hydrogen chloride); broken C-H in O=C(O)CC1C=CCC1 476, C-Cl in CCl (chloromethane) 350; formed C-C in CC1=CCCC1CC(=O)O 442, H-Cl in Cl (hydrogen chloride) 431; ΔH 826 - 873 = -47 kJ/mol